Electron affinities of radicals, computed (isolated molecules, 298.15 K, machine-learned potential, ±0.019 eV):

| radical | anion | electron affinity (eV) |
| --- | --- | --- |
| CCCC#CC[O] | CCCC#CC[O-] | 2.035 |